# Calculated enthalpies of isomers (isolated molecules, 298.15 K)

## C6H10N2O (±1.7 kJ/mol)

isomer: enthalpy above the lowest of these (kJ/mol)
CC(=O)CC[C@@H](N)C#N: 43
CC(C)c1nc(O)c[nH]1: 0
CO[C@@H](C)n1ccnc1: 73
CC#CNC(=O)NCC: 122
N#CN1CC[C@@H](CO)C1: 107

## CH5ClSi (±0.7 kJ/mol)

[SiH3]CCl: 174
C[SiH2]Cl: 0

## C6H7F2N (±0.8 kJ/mol)

N#CC[C@@H]1C[C@H]1C(F)F: 0
N#CC[C@@H]1C[C@@H]1C(F)F: 8

## C10H12N2O3 (±1 kJ/mol)

CO/C(Cc1ccncc1)=N\CC(=O)O: 13
CO/C(Cc1ccncc1)=N/CC(=O)O: 0